**Proton affinities, computed (isolated molecules, 298.15 K, ±0.5 kcal/mol)**

**Nc1ccc2c(N)c[nH]c2c1**

{"ion_formed": "Nc1ccc2c([NH3+])c[nH]c2c1", "atom": "N", "proton_affinity_kcal_per_mol": 220.0}
{"ion_formed": "Nc1c[nH]c2cc([NH3+])ccc12", "atom": "N", "proton_affinity_kcal_per_mol": 218.2}

**Nc1ccc2c(S)c[nH]c2c1**

{"ion_formed": "[NH3+]c1ccc2c(S)c[nH]c2c1", "atom": "N", "proton_affinity_kcal_per_mol": 214.6}
{"ion_formed": "Nc1ccc2c([SH2+])c[nH]c2c1", "atom": "S", "proton_affinity_kcal_per_mol": 199.9}

**Nc1ccc2c([N+](=O)[O-])c[nH]c2c1**

{"ion_formed": "[NH3+]c1ccc2c([N+](=O)[O-])c[nH]c2c1", "atom": "N", "proton_affinity_kcal_per_mol": 207.9}

**Nc1ccc2cc[nH]c2c1**

{"ion_formed": "[NH3+]c1ccc2cc[nH]c2c1", "atom": "N", "proton_affinity_kcal_per_mol": 216.8}